Bond strengths, computed (gas phase, 298.15 K, machine-learned potential, ±0.4 kcal/mol)

C#CC(C)Br:

bond: radicals formed | bond dissociation enthalpy (kcal/mol)
C-Br: C#C[CH]C + bromine atom, [Br] | 57.0
C-C: C#C[CH]Br + methyl radical, [CH3] | 79.1
C-H: C#C[C](C)Br + hydrogen atom, [H] | 86.8
C-H: C#CC([CH2])Br + hydrogen atom, [H] | 100.3
C-C: [C]#C + C[CH]Br | 120.7
C-H: [C]#CC(C)Br + hydrogen atom, [H] | 133.7

C=CC1CCCC1=O:

C-H: C=C[C]1CCCC1=O + hydrogen atom, [H] | 77.8
C-H: C=CC1CC[CH]C1=O + hydrogen atom, [H] | 91.8
C-C: vinyl radical, [CH]=C + O=C1[CH]CCC1 | 92.0
C-H: C=CC1C[CH]CC1=O + hydrogen atom, [H] | 98.8
C-H: C=CC1[CH]CCC1=O + hydrogen atom, [H] | 99.2
C-H: C=[C]C1CCCC1=O + hydrogen atom, [H] | 107.8
C-H: [CH]=CC1CCCC1=O + hydrogen atom, [H] | 110.9